Computed reaction enthalpies from bond strengths (gas phase, 298.15 K, bond dissociation enthalpies in kJ/mol, ±2 kJ/mol)

NC(=O)CNC(=O)NCF + water, O -> O=C(O)CNC(=O)NCF + ammonia, N: ΔH 9 kJ/mol
  broken: C-N in NC(=O)CNC(=O)NCF 427, O-H in water, O 496
  formed: C-O in O=C(O)CNC(=O)NCF 465, N-H in ammonia, N 449

CSc1cccc(CCC2CC2)c1 + bromine, BrBr -> CSc1cccc(Br)c1 + BrCCC1CC1: ΔH -18 kJ/mol
  broken: C-C in CSc1cccc(CCC2CC2)c1 432, Br-Br in bromine, BrBr 192
  formed: C-Br in CSc1cccc(Br)c1 343, C-Br in BrCCC1CC1 299

OCCCCCCCO + bromine, BrBr -> OCCCCC(Br)CCO + hydrogen bromide, Br: ΔH -56 kJ/mol
  broken: C-H in OCCCCCCCO 409, Br-Br in bromine, BrBr 192
  formed: C-Br in OCCCCC(Br)CCO 292, H-Br in hydrogen bromide, Br 365

ON1CCOC(C2CC2)C1 + bromine, BrBr -> ON1CCOC(Br)C1 + bromocyclopropane, BrC1CC1: ΔH -4 kJ/mol
  broken: C-C in ON1CCOC(C2CC2)C1 410, Br-Br in bromine, BrBr 192
  formed: C-Br in ON1CCOC(Br)C1 282, C-Br in bromocyclopropane, BrC1CC1 324

CN(C)c1cncnc1 + bromine, BrBr -> hydrogen bromide, Br + CN(C)c1cnc(Br)nc1: ΔH -43 kJ/mol
  broken: H-C in CN(C)c1cncnc1 460, Br-Br in bromine, BrBr 192
  formed: H-Br in hydrogen bromide, Br 365, C-Br in CN(C)c1cnc(Br)nc1 330

CN(C)C1COC(C(=O)N=[N+]=[N-])C1 + methane, C -> methyl azide, CN=[N+]=[N-] + CN(C)C1COC(C=O)C1: ΔH 91 kJ/mol
  broken: N-C in CN(C)C1COC(C(=O)N=[N+]=[N-])C1 325, C-H in methane, C 438
  formed: N-C in methyl azide, CN=[N+]=[N-] 297, C-H in CN(C)C1COC(C=O)C1 375

CC(Br)CCC(N)=O + hydrogen peroxide, OO -> CC(O)Br + NC(=O)CCO: ΔH -221 kJ/mol
  broken: C-C in CC(Br)CCC(N)=O 380, O-O in hydrogen peroxide, OO 210
  formed: C-O in CC(O)Br 405, C-O in NC(=O)CCO 406

CN(C)CC(O)CCl + chloromethane, CCl -> CC(O)CN(C)C + dichloromethane, ClCCl: ΔH 13 kJ/mol
  broken: C-C in CN(C)CC(O)CCl 353, C-Cl in chloromethane, CCl 350
  formed: C-C in CC(O)CN(C)C 360, C-Cl in dichloromethane, ClCCl 330